## Enthalpies of isomers of C13H17F, computed (gas phase, 298.15 K, ±0.6 kcal/mol)

isomer,enthalpy above the lowest of these (kcal/mol)
Cc1ccc([C@H]2CC[C@@H](F)CC2)cc1,0.0
FC[C@@H]1CC[C@@H](Cc2ccccc2)C1,10.1